## Reaction enthalpies from bond strengths (calculated, gas phase, 298.15 K, bond dissociation enthalpies in kcal/mol, ±0.5 kcal/mol)

CCCC=NCN(C)C + Br (hydrogen bromide) -> CCCBr + C=NCN(C)C; broken C-C in CCCC=NCN(C)C 89.6, Br-H in Br (hydrogen bromide) 87.2; formed C-Br in CCCBr 71.4, C-H in C=NCN(C)C 96.4; ΔH 176.8 - 167.8 = 9.0 kcal/mol

C#Cc1nc(SC)cs1 + S (hydrogen sulfide) -> C#Cc1nc(S)cs1 + CS (methanethiol); broken C-S in C#Cc1nc(SC)cs1 88.5, S-H in S (hydrogen sulfide) 90.9; formed C-S in C#Cc1nc(S)cs1 89.5, S-H in CS (methanethiol) 86.1; ΔH 179.4 - 175.6 = 3.8 kcal/mol

CC(=O)OCCCCl + OO (hydrogen peroxide) -> O=C(O)OCCCCl + CO (methanol); broken C-C in CC(=O)OCCCCl 94.3, O-O in OO (hydrogen peroxide) 50.1; formed C-O in O=C(O)OCCCCl 111.9, C-O in CO (methanol) 91.8; ΔH 144.4 - 203.7 = -59.3 kcal/mol

CC(C)C1OC1CCO + [H][H] (hydrogen) -> CO (methanol) + CC(C)C1OC1C; broken C-C in CC(C)C1OC1CCO 85.7, H-H in [H][H] (hydrogen) 104.1; formed C-H in CO (methanol) 96.0, C-H in CC(C)C1OC1C 99.5; ΔH 189.8 - 195.5 = -5.7 kcal/mol